# Bond strengths of CC(O)C(=O)OCS, computed (gas phase, 298.15 K, machine-learned potential, ±0.5 kcal/mol)

bond  radicals formed                             bond dissociation enthalpy (kcal/mol)
O-H   CC([O])C(=O)OCS + hydrogen atom ([H])       110.1
C-H   [CH2]C(O)C(=O)OCS + hydrogen atom ([H])     103.0
C-O   CC(O)[C]=O + [O]CS                          100.4
C-H   CC(O)C(=O)O[CH]S + hydrogen atom ([H])      97.7
C-C   C[CH]O + O=[C]OCS                           90.8
C-O   C[CH]C(=O)OCS + hydroxyl radical ([OH])     89.0
S-H   CC(O)C(=O)OC[S] + hydrogen atom ([H])       87.9
C-O   CC(O)C([O])=O + [CH2]S                      85.3
C-H   C[C](O)C(=O)OCS + hydrogen atom ([H])       81.7
C-C   methyl radical ([CH3]) + O=C([CH]O)OCS      76.1
C-S   [CH2]OC(=O)C(C)O + sulfanyl radical ([SH])  74.8